Proton affinity by substituent (calculated, gas phase, 298.15 K, ±0.5 kcal/mol)

substituent: molecule; product; proton affinity (kcal/mol)
- cyano: CN(C)C1CC(=O)N(C#N)C1; CN(C)C1CC(=[OH+])N(C#N)C1; 196.2
- trifluoromethyl: CN(C)C1CC(=O)N(C(F)(F)F)C1; CN(C)C1CC(=[OH+])N(C(F)(F)F)C1; 202.9
- nitro: CN(C)C1CC(=O)N([N+](=O)[O-])C1; CN(C)C1CC(=[OH+])N([N+](=O)[O-])C1; 203.5
- formyl: CN(C)C1CC(=O)N(C=O)C1; CN(C)C1CC(=[OH+])N(C=O)C1; 205.8
- fluoro: CN(C)C1CC(=O)N(F)C1; CN(C)C1CC(=[OH+])N(F)C1; 206.4
- carboxy: CN(C)C1CC(=O)N(C(=O)O)C1; CN(C)C1CC(=[OH+])N(C(=O)O)C1; 207.6
- chloro: CN(C)C1CC(=O)N(Cl)C1; CN(C)C1CC(=[OH+])N(Cl)C1; 209.8
- methylsulfonyl: CN(C)C1CC(=O)N(S(C)(=O)=O)C1; CN(C)C1CC(=[OH+])N(S(C)(=O)=O)C1; 210.1
- ethynyl: C#CN1CC(N(C)C)CC1=O; C#CN1CC(N(C)C)CC1=[OH+]; 210.8
- bromo: CN(C)C1CC(=O)N(Br)C1; CN(C)C1CC(=[OH+])N(Br)C1; 211.5
- hydroxy: CN(C)C1CC(=O)N(O)C1; CN(C)C1CC(=[OH+])N(O)C1; 212.1
- carbamoyl: CN(C)C1CC(=O)N(C(N)=O)C1; CN(C)C1CC(=[OH+])N(C(N)=O)C1; 212.2
- acetyl: CC(=O)N1CC(N(C)C)CC1=O; CC(=O)N1CC(N(C)C)CC1=[OH+]; 212.9
- mercapto: CN(C)C1CC(=O)N(S)C1; CN(C)C1CC(=[OH+])N(S)C1; 213.9
- vinyl: C=CN1CC(N(C)C)CC1=O; C=CN1CC(N(C)C)CC1=[OH+]; 214.3
- H: CN(C)C1CNC(=O)C1; CN(C)C1CNC(=[OH+])C1; 214.4
- acetoxy: CC(=O)ON1CC(N(C)C)CC1=O; CC(=O)ON1CC(N(C)C)CC1=[OH+]; 215.1
- hydroxymethyl: CN(C)C1CC(=O)N(CO)C1; CN(C)C1CC(=[OH+])N(CO)C1; 216.1
- methoxy: CON1CC(N(C)C)CC1=O; CON1CC(N(C)C)CC1=[OH+]; 217.5
- methylthio: CSN1CC(N(C)C)CC1=O; CSN1CC(N(C)C)CC1=[OH+]; 217.6
- acetamido: CC(=O)NN1CC(N(C)C)CC1=O; CC(=O)NN1CC(N(C)C)CC1=[OH+]; 218.0
- methoxycarbonyl: COC(=O)N1CC(N(C)C)CC1=O; COC(=O)N1CC(N(C)C)CC1=[OH+]; 218.6
- methyl: CN1CC(N(C)C)CC1=O; CN1CC(N(C)C)CC1=[OH+]; 218.8
- amino: CN(C)C1CC(=O)N(N)C1; CN(C)C1CC(=[OH+])N(N)C1; 218.9
- phenyl: CN(C)C1CC(=O)N(c2ccccc2)C1; CN(C)C1CC(=[OH+])N(c2ccccc2)C1; 219.6
- ethyl: CCN1CC(N(C)C)CC1=O; CCN1CC(N(C)C)CC1=[OH+]; 220.2
- cyclopropyl: CN(C)C1CC(=O)N(C2CC2)C1; CN(C)C1CC(=[OH+])N(C2CC2)C1; 220.6
- isopropyl: CC(C)N1CC(N(C)C)CC1=O; CC(C)N1CC(N(C)C)CC1=[OH+]; 221.7
- tert-butyl: CN(C)C1CC(=O)N(C(C)(C)C)C1; CN(C)C1CC(=[OH+])N(C(C)(C)C)C1; 221.7
- benzyl: CN(C)C1CC(=O)N(Cc2ccccc2)C1; CN(C)C1CC(=[OH+])N(Cc2ccccc2)C1; 221.8
- dimethylamino: CN(C)C1CC(=O)N(N(C)C)C1; CN(C)C1CC(=[OH+])N(N(C)C)C1; 224.7
- aminomethyl: CN(C)C1CC(=O)N(CN)C1; CN(C)C1CC(=[OH+])N(CN)C1; 225.3